**Conformers (calculated, isolated molecules, atoms numbered as in the SMILES, hydrogens last, from a machine-learned potential, ±0.004 eV)**

**C=CCC(=O)SCC(C)C**

conformer: shape, ΔE (eV)
1: C1-C2-C3-C4 126°; C2-C3-C4-O5 48°; C3-C4-S6-C7 -177°; C4-S6-C7-C8 82°; S6-C7-C8-C9 -172°, 0.000
2: C1-C2-C3-C4 118°; C2-C3-C4-O5 67°; C3-C4-S6-C7 176°; C4-S6-C7-C8 -100°; S6-C7-C8-C9 -173°, 0.003
3: C1-C2-C3-C4 118°; C2-C3-C4-O5 69°; C3-C4-S6-C7 176°; C4-S6-C7-C8 -99°; S6-C7-C8-C9 63°, 0.006
4: C1-C2-C3-C4 125°; C2-C3-C4-O5 56°; C3-C4-S6-C7 -178°; C4-S6-C7-C8 100°; S6-C7-C8-C9 -64°, 0.011
5: C1-C2-C3-C4 127°; C2-C3-C4-O5 43°; C3-C4-S6-C7 -177°; C4-S6-C7-C8 100°; S6-C7-C8-C9 63°, 0.017

**C=CCC(=O)SCCOC**

1: C1-C2-C3-C4 123°; C2-C3-C4-O5 60°; C3-C4-S6-C7 179°; C4-S6-C7-C8 -85°; S6-C7-C8-O9 -67°, 0.000
2: C1-C2-C3-C4 125°; C2-C3-C4-O5 54°; C3-C4-S6-C7 -180°; C4-S6-C7-C8 84°; S6-C7-C8-O9 67°, 0.004
3: C1-C2-C3-C4 128°; C2-C3-C4-O5 42°; C3-C4-S6-C7 -176°; C4-S6-C7-C8 81°; S6-C7-C8-O9 -178°, 0.029
4: C1-C2-C3-C4 -122°; C2-C3-C4-O5 -62°; C3-C4-S6-C7 -178°; C4-S6-C7-C8 82°; S6-C7-C8-O9 -179°, 0.058

**C=CCC(=O)SCN**

1: C1-C2-C3-C4 -123°; C2-C3-C4-O5 -61°; C3-C4-S6-C7 -179°; C4-S6-C7-N8 -70°; S6-C7-N8-H16 64°, 0.000
2: C1-C2-C3-C4 124°; C2-C3-C4-O5 54°; C3-C4-S6-C7 179°; C4-S6-C7-N8 73°; S6-C7-N8-H16 -77°, 0.114
3: C1-C2-C3-C4 121°; C2-C3-C4-O5 63°; C3-C4-S6-C7 179°; C4-S6-C7-N8 -178°; S6-C7-N8-H16 61°, 0.120
4: C1-C2-C3-C4 124°; C2-C3-C4-O5 58°; C3-C4-S6-C7 -179°; C4-S6-C7-N8 173°; S6-C7-N8-H16 -60°, 0.121

17
C=CCC(=O)SCN conformer 1, 0.000 eV
C -2.741 -1.937 0.096
C -2.256 -0.741 -0.228
C -1.013 -0.545 -1.044
C -0.010 0.287 -0.270
O -0.237 1.421 0.085
S 1.507 -0.548 0.079
C 2.337 0.798 1.020
N 2.744 1.950 0.276
H -3.638 -2.034 0.691
H -2.256 -2.848 -0.228
H -2.748 0.162 0.112
H -0.580 -1.504 -1.325
H -1.242 0.016 -1.952
H 3.195 0.312 1.478
H 1.637 1.093 1.797
H 1.934 2.416 -0.108
H 3.365 1.704 -0.481

17
C=CCC(=O)SCN conformer 2, 0.114 eV
C 1.630 1.320 2.696
C 1.679 0.473 1.671
C 0.596 -0.518 1.365
C 0.090 -0.336 -0.051
O 0.821 -0.349 -1.016
S -1.656 -0.116 -0.165
C -1.773 0.072 -1.962
N -1.576 -1.187 -2.647
H 2.432 2.019 2.882
H 0.790 1.331 3.378
H 2.521 0.481 0.991
H -0.223 -0.431 2.078
H 0.989 -1.537 1.416
H -1.059 0.855 -2.226
H -2.782 0.437 -2.141
H -0.589 -1.404 -2.663
H -1.891 -1.110 -3.605

17
C=CCC(=O)SCN conformer 3, 0.120 eV
C -3.230 0.816 -0.025
C -2.068 1.357 -0.384
C -0.874 1.432 0.519
C 0.302 0.711 -0.113
O 0.801 1.058 -1.156
S 0.861 -0.696 0.799
C 2.209 -1.253 -0.325
N 2.857 -2.449 0.132
H -4.064 0.776 -0.710
H -3.375 0.402 0.964
H -1.935 1.759 -1.381
H -0.562 2.470 0.649
H -1.102 1.009 1.497
H 2.922 -0.438 -0.400
H 1.763 -1.409 -1.302
H 2.210 -3.222 0.198
H 3.287 -2.321 1.037

17
C=CCC(=O)SCN conformer 4, 0.121 eV
C 3.238 -0.162 -1.067
C 2.346 -0.873 -0.382
C 1.514 -0.308 0.730
C 0.040 -0.524 0.448
O -0.441 -1.619 0.279
S -0.911 0.964 0.382
C -2.570 0.235 0.051
N -3.626 1.206 0.092
H 3.416 0.882 -0.846
H 3.815 -0.607 -1.865
H 2.174 -1.915 -0.620
H 1.727 0.751 0.874
H 1.723 -0.834 1.664
H -2.727 -0.536 0.800
H -2.527 -0.238 -0.924
H -3.686 1.655 0.994
H -3.505 1.923 -0.609

**C=CCC(=O)SCS**

1: C1-C2-C3-C4 120°; C2-C3-C4-O5 62°; C3-C4-S6-C7 178°; C4-S6-C7-S8 -77°; S6-C7-S8-H16 72°, 0.000
2: C1-C2-C3-C4 124°; C2-C3-C4-O5 56°; C3-C4-S6-C7 180°; C4-S6-C7-S8 77°; S6-C7-S8-H16 -72°, 0.001
3: C1-C2-C3-C4 -2°; C2-C3-C4-O5 84°; C3-C4-S6-C7 177°; C4-S6-C7-S8 -75°; S6-C7-S8-H16 75°, 0.039
4: C1-C2-C3-C4 -7°; C2-C3-C4-O5 78°; C3-C4-S6-C7 177°; C4-S6-C7-S8 77°; S6-C7-S8-H16 -72°, 0.049
5: C1-C2-C3-C4 -122°; C2-C3-C4-O5 -63°; C3-C4-S6-C7 -179°; C4-S6-C7-S8 180°; S6-C7-S8-H16 67°, 0.077

16
C=CCC(=O)SCS conformer 1, 0.000 eV
C -1.316 -0.631 2.596
C -1.350 0.215 1.569
C -0.161 1.008 1.113
C 0.170 0.664 -0.325
O -0.589 0.859 -1.244
S 1.761 -0.078 -0.525
C 1.706 -0.360 -2.306
S 0.708 -1.762 -2.844
H -0.411 -0.783 3.170
H -2.192 -1.190 2.890
H -2.259 0.350 0.998
H 0.697 0.821 1.758
H -0.386 2.076 1.130
H 2.729 -0.563 -2.612
H 1.360 0.552 -2.782
H -0.466 -1.177 -2.585

16
C=CCC(=O)SCS conformer 2, 0.001 eV
C -2.513 -0.101 -1.943
C -1.314 0.416 -1.687
C -0.916 0.958 -0.347
C 0.338 0.272 0.153
O 1.369 0.240 -0.476
S 0.150 -0.478 1.741
C 1.816 -1.147 1.925
S 3.098 0.046 2.356
H -2.758 -0.482 -2.924
H -3.280 -0.152 -1.182
H -0.555 0.453 -2.458
H -0.668 2.020 -0.426
H -1.726 0.848 0.374
H 2.075 -1.660 1.004
H 1.764 -1.866 2.738
H 3.121 0.632 1.154

16
C=CCC(=O)SCS conformer 3, 0.039 eV
C 0.584 2.201 0.150
C -0.291 1.921 1.112
C -0.783 0.549 1.486
C -0.218 -0.535 0.602
O 0.862 -1.047 0.780
S -1.270 -0.962 -0.755
C -0.192 -2.160 -1.564
S 1.207 -1.473 -2.472
H 0.873 3.222 -0.047
H 1.031 1.432 -0.466
H -0.711 2.728 1.701
H -0.489 0.316 2.511
H -1.874 0.530 1.442
H -0.812 -2.686 -2.285
H 0.159 -2.861 -0.812
H 1.923 -1.177 -1.382

16
C=CCC(=O)SCS conformer 4, 0.049 eV
C 2.053 0.192 -1.463
C 1.331 -0.900 -1.701
C -0.041 -1.192 -1.152
C -0.495 -0.167 -0.142
O -0.914 0.927 -0.441
S -0.325 -0.705 1.534
C -0.883 0.797 2.361
S -2.666 1.069 2.379
H 3.031 0.307 -1.904
H 1.690 0.998 -0.840
H 1.734 -1.673 -2.344
H -0.048 -2.184 -0.698
H -0.771 -1.195 -1.964
H -0.381 1.643 1.899
H -0.564 0.709 3.396
H -2.750 1.375 1.080

**C=CCC(=O)SCc1ccc(OC)cc1**

1: C1-C2-C3-C4 127°; C2-C3-C4-O5 38°; C3-C4-S6-C7 -175°; C4-S6-C7-C8 87°; S6-C7-C8-C9 88°, 0.000
2: C1-C2-C3-C4 -4°; C2-C3-C4-O5 82°; C3-C4-S6-C7 170°; C4-S6-C7-C8 -82°; S6-C7-C8-C9 100°, 0.011
3: C1-C2-C3-C4 126°; C2-C3-C4-O5 49°; C3-C4-S6-C7 -179°; C4-S6-C7-C8 -179°; S6-C7-C8-C9 82°, 0.030
4: C1-C2-C3-C4 122°; C2-C3-C4-O5 57°; C3-C4-S6-C7 180°; C4-S6-C7-C8 171°; S6-C7-C8-C9 -91°, 0.031
5: C1-C2-C3-C4 -112°; C2-C3-C4-O5 87°; C3-C4-S6-C7 175°; C4-S6-C7-C8 176°; S6-C7-C8-C9 92°, 0.055

**C=CCC(=O)SCc1ccc([N+](=O)[O-])cc1**

1: C1-C2-C3-C4 118°; C2-C3-C4-O5 69°; C3-C4-S6-C7 176°; C4-S6-C7-C8 -89°; S6-C7-C8-C9 -87°, 0.000
2: C1-C2-C3-C4 116°; C2-C3-C4-O5 76°; C3-C4-S6-C7 173°; C4-S6-C7-C8 -81°; S6-C7-C8-C9 104°, 0.003
3: C1-C2-C3-C4 126°; C2-C3-C4-O5 52°; C3-C4-S6-C7 -177°; C4-S6-C7-C8 87°; S6-C7-C8-C9 -96°, 0.005
4: C1-C2-C3-C4 -7°; C2-C3-C4-O5 83°; C3-C4-S6-C7 170°; C4-S6-C7-C8 -79°; S6-C7-C8-C9 105°, 0.028
5: C1-C2-C3-C4 120°; C2-C3-C4-O5 65°; C3-C4-S6-C7 178°; C4-S6-C7-C8 -178°; S6-C7-C8-C9 86°, 0.061